Computed geometry (gas phase, Å, at the energy minimum)

19
C6H9FO3
H -1.5475 -0.0159 1.6688
H -1.2492 1.5610 1.0097
C -0.4547 -0.6853 -0.6057
H -0.7401 -2.7624 -2.1638
C 1.1716 1.1477 -0.1164
F 0.4117 2.0398 -0.8673
H -0.8564 -1.2872 -3.1378
O -1.6421 -0.8751 -0.6595
H 0.6405 -2.2609 -3.1810
C -0.7480 0.6957 1.4501
C -0.1377 1.1085 2.7572
O 0.4156 -1.1685 -1.5027
C -0.1838 -1.9203 -2.5656
H 1.6666 1.7095 0.6718
H 0.9017 -0.6061 1.0146
H -0.8299 1.5913 3.4682
O 1.0193 0.9316 3.0582
H 1.9069 0.7005 -0.7797
C 0.2555 0.0963 0.4809

Structure: COC(=O)[C@@H](CF)CC=O

26
C7H13NO4S
H 2.9624 2.3314 0.9900
H -2.9376 -0.2575 -0.5877
C 0.7195 -2.6825 -0.3163
O 2.1479 0.3457 -0.4694
H 0.2354 -2.7523 -1.2835
H 0.4611 -0.0463 -2.0067
C 2.5160 1.7061 1.7578
H 1.7182 -2.2617 -0.3956
C -1.3786 0.8211 0.4366
O 0.4054 -1.5480 2.0089
O 1.2104 1.2735 1.3487
H 2.3593 2.2651 2.6720
H 0.7460 -3.6477 0.1842
C -1.5210 0.6465 -1.9275
C -2.4020 0.6838 -0.6888
N -0.3981 -0.1956 -1.4958
H -1.1974 1.6579 -2.1967
H -1.0566 1.8555 0.5467
C 1.1878 0.5563 0.2343
H -3.1158 1.5040 -0.7045
H 3.1484 0.8413 1.9375
H -1.7376 0.4751 1.4028
C -0.1890 -0.0070 -0.0758
H -2.0133 0.1999 -2.7885
O -1.6154 -2.1086 0.6796
S -0.2553 -1.6563 0.7377

Structure: COC(=O)[C@@]1(S(C)(=O)=O)CCCN1

28
C12H11F3O2
H 0.2452 -1.2871 2.4072
F -0.2871 2.5248 -2.6811
C -0.4036 -1.5619 1.5867
C 1.4059 -0.8261 -0.0139
C 1.4449 0.7042 0.0514
F 1.8267 2.3964 -2.2881
O 1.7576 0.7535 2.4701
H 0.8978 3.5300 -0.2036
F 0.7309 0.6297 -2.8499
C 0.0472 -1.4078 0.2738
O 0.5869 2.3779 1.4752
H -0.4549 -1.6697 -1.7954
H -2.7074 -2.5692 -1.3434
C 0.2190 2.7504 0.1423
H 1.7354 -1.1401 -1.0038
C 0.6611 1.7560 -2.1309
H 2.4264 1.0467 -0.2910
C -0.7976 -1.7771 -0.7738
C 0.3543 1.4716 -0.6872
C 1.3072 1.2319 1.4722
H -0.7943 3.1363 0.1720
H -2.0076 -2.1841 2.8630
C -2.0678 -2.2841 -0.5200
C -2.5101 -2.4274 0.7902
H -3.4958 -2.8225 0.9905
H -0.5792 0.9086 -0.6648
C -1.6740 -2.0669 1.8416
H 2.1330 -1.1941 0.7104

Structure: O=C1OC[C@@H](C(F)(F)F)[C@@H]1Cc1ccccc1